## Bond lengths and angles, computed (isolated molecules, atoms numbered as in the SMILES, hydrogens last)

### O[C@@H](n1nccn1)[C@]12CCC[C@@H]1CNCC2

| bond | length (Å) |
| --- | --- |
| O1-C2 | 1.384 |
| C2-N3 | 1.470 |
| N3:N4 | 1.321 |
| N4:C5 | 1.335 |
| C5:C6 | 1.395 |
| C6:N7 | 1.335 |
| C2-C8 | 1.549 |
| C8-C9 | 1.536 |
| C9-C10 | 1.544 |
| C10-C11 | 1.552 |
| C11-C12 | 1.527 |
| C12-C13 | 1.521 |
| C13-N14 | 1.476 |
| N14-C15 | 1.466 |
| C15-C16 | 1.536 |
| N7:N3 | 1.325 |
| C12-C8 | 1.541 |
| C16-C8 | 1.542 |

| angle | value (degrees) |
| --- | --- |
| O1-C2-N3 | 108.6 |
| O1-C2-C8 | 115.8 |
| N3-C2-C8 | 110.7 |
| C2-N3-N4 | 123.9 |
| C2-N3-N7 | 120.3 |
| N4-N3-N7 | 115.7 |
| N3-N4-C5 | 103.7 |
| N4-C5-C6 | 108.6 |
| C5-C6-N7 | 108.4 |
| C6-N7-N3 | 103.7 |
| C2-C8-C9 | 108.3 |
| C2-C8-C12 | 111.4 |
| C2-C8-C16 | 112.5 |
| C9-C8-C12 | 99.2 |

### O[C@@H](n1nccn1)[C@]12CCC[C@H]1CNCC2

| bond | length (Å) |
| --- | --- |
| O1-C2 | 1.396 |
| C2-N3 | 1.464 |
| N3:N4 | 1.322 |
| N4:C5 | 1.336 |
| C5:C6 | 1.395 |
| C6:N7 | 1.336 |
| C2-C8 | 1.537 |
| C8-C9 | 1.534 |
| C9-C10 | 1.538 |
| C10-C11 | 1.544 |
| C11-C12 | 1.537 |
| C12-C13 | 1.523 |
| C13-N14 | 1.459 |
| N14-C15 | 1.457 |
| C15-C16 | 1.522 |
| N7:N3 | 1.322 |
| C12-C8 | 1.543 |
| C16-C8 | 1.539 |

| angle | value (degrees) |
| --- | --- |
| O1-C2-N3 | 109.5 |
| O1-C2-C8 | 112.9 |
| N3-C2-C8 | 112.9 |
| C2-N3-N4 | 122.2 |
| C2-N3-N7 | 121.8 |
| N4-N3-N7 | 116.0 |
| N3-N4-C5 | 103.6 |
| N4-C5-C6 | 108.4 |
| C5-C6-N7 | 108.5 |
| C6-N7-N3 | 103.5 |
| C2-C8-C9 | 113.2 |
| C2-C8-C12 | 113.6 |
| C2-C8-C16 | 107.5 |
| C9-C8-C12 | 102.4 |

### O[C@@]1(Br)CN[C@@H]2CC[C@@H](S)N[C@@H]21

| bond | length (Å) |
| --- | --- |
| O1-C2 | 1.384 |
| C2-Br3 | 1.985 |
| C2-C4 | 1.537 |
| C4-N5 | 1.473 |
| N5-C6 | 1.475 |
| C6-C7 | 1.519 |
| C7-C8 | 1.526 |
| C8-C9 | 1.523 |
| C9-S10 | 1.858 |
| C9-N11 | 1.440 |
| N11-C12 | 1.451 |
| C12-C2 | 1.521 |
| C12-C6 | 1.537 |

| angle | value (degrees) |
| --- | --- |
| O1-C2-Br3 | 108.7 |
| O1-C2-C4 | 113.1 |
| O1-C2-C12 | 106.7 |
| Br3-C2-C4 | 110.8 |
| Br3-C2-C12 | 113.2 |
| C4-C2-C12 | 104.3 |
| C2-C4-N5 | 105.6 |
| C4-N5-C6 | 107.2 |
| N5-C6-C7 | 112.8 |
| N5-C6-C12 | 105.0 |
| C7-C6-C12 | 113.1 |
| C6-C7-C8 | 112.4 |
| C7-C8-C9 | 111.2 |
| C8-C9-S10 | 107.6 |

### OC1(C(F)F)CCC1

| bond | length (Å) |
| --- | --- |
| O1-C2 | 1.407 |
| C2-C3 | 1.511 |
| C3-F4 | 1.356 |
| C3-F5 | 1.366 |
| C2-C6 | 1.534 |
| C6-C7 | 1.547 |
| C7-C8 | 1.547 |
| C8-C2 | 1.545 |

| angle | value (degrees) |
| --- | --- |
| O1-C2-C3 | 107.9 |
| O1-C2-C6 | 113.3 |
| O1-C2-C8 | 118.4 |
| C3-C2-C6 | 113.2 |
| C3-C2-C8 | 113.8 |
| C6-C2-C8 | 89.5 |
| C2-C3-F4 | 111.5 |
| C2-C3-F5 | 109.0 |
| F4-C3-F5 | 106.9 |
| C2-C6-C7 | 89.1 |
| C6-C7-C8 | 88.9 |
| C7-C8-C2 | 88.7 |